Conformers (computed, gas phase, atoms numbered as in the SMILES, hydrogens last, ±0.1 kcal/mol):

O[C@H](c1cccc2ncccc12)[C@H]1Cc2nnsc2C1

{"conformer": "1", "shape": "H21-O1-C2-C3 -52°; O1-C2-C3-C4 130°; O1-C2-C13-C14 -177°", "relative_energy_kcal_per_mol": 0.00}
{"conformer": "2", "shape": "H21-O1-C2-C3 -64°; O1-C2-C3-C4 -20°; O1-C2-C13-C14 -64°", "relative_energy_kcal_per_mol": 0.08}
{"conformer": "3", "shape": "H21-O1-C2-C3 -52°; O1-C2-C3-C4 -38°; O1-C2-C13-C14 -179°", "relative_energy_kcal_per_mol": 0.12}
{"conformer": "4", "shape": "H21-O1-C2-C3 -51°; O1-C2-C3-C4 128°; O1-C2-C13-C14 -174°", "relative_energy_kcal_per_mol": 0.20}

O[C@H](c1cccc2ncccc12)[C@@H]1Cc2nnsc2C1

{"conformer": "1", "shape": "H21-O1-C2-C3 -59°; O1-C2-C3-C4 -20°; O1-C2-C13-C14 60°", "relative_energy_kcal_per_mol": 0.00}
{"conformer": "2", "shape": "H21-O1-C2-C3 -56°; O1-C2-C3-C4 -38°; O1-C2-C13-C14 -65°", "relative_energy_kcal_per_mol": 0.09}
{"conformer": "3", "shape": "H21-O1-C2-C3 -56°; O1-C2-C3-C4 129°; O1-C2-C13-C14 -62°", "relative_energy_kcal_per_mol": 0.15}
{"conformer": "4", "shape": "H21-O1-C2-C3 -54°; O1-C2-C3-C4 -41°; O1-C2-C13-C14 -59°", "relative_energy_kcal_per_mol": 0.73}

O[C@H](c1cccc2nccnc12)C1CCNCC1

{"conformer": "1", "shape": "H19-O1-C2-C3 58°; O1-C2-C3-C4 129°; O1-C2-C13-C14 179°; C2 on C13 equatorial; hydrogen bond O1-H···N11 2.06 Å", "relative_energy_kcal_per_mol": 0.00}
{"conformer": "2", "shape": "H19-O1-C2-C3 -62°; O1-C2-C3-C4 -40°; O1-C2-C13-C14 178°; C2 on C13 equatorial", "relative_energy_kcal_per_mol": 1.65}
{"conformer": "3", "shape": "H19-O1-C2-C3 -70°; O1-C2-C3-C4 -20°; O1-C2-C13-C14 -65°; C2 on C13 equatorial", "relative_energy_kcal_per_mol": 2.04}
{"conformer": "4", "shape": "H19-O1-C2-C3 58°; O1-C2-C3-C4 130°; O1-C2-C13-C14 -55°; C2 on C13 axial; hydrogen bond O1-H···N11 2.05 Å", "relative_energy_kcal_per_mol": 2.58}
{"conformer": "5", "shape": "H19-O1-C2-C3 -61°; O1-C2-C3-C4 -34°; O1-C2-C13-C14 60°; C2 on C13 equatorial", "relative_energy_kcal_per_mol": 2.93}